Computed reaction enthalpies from bond strengths (isolated molecules, 298.15 K, bond dissociation enthalpies in kJ/mol, from a machine-learned potential, ±2 kJ/mol):

CC(C)C=[O+][O-] + OO → CC(C)(O)C=[O+][O-] + O: ΔH -286 kJ/mol
  broken: C-H in CC(C)C=[O+][O-] 263, O-O in OO 210
  formed: C-O in CC(C)(O)C=[O+][O-] 263, H-O in O 496

CC(=O)OC(C)C1CC1 + ClCl → Cl + CC(=O)OC(C)(Cl)C1CC1: ΔH -117 kJ/mol
  broken: H-C in CC(=O)OC(C)C1CC1 411, Cl-Cl in ClCl 242
  formed: H-Cl in Cl 431, C-Cl in CC(=O)OC(C)(Cl)C1CC1 339